**Isomers (computed, isolated molecules, 298.15 K)**

C4H8BNO4S (±0.5 kcal/mol):

{"isomer": "CSCC(=O)O/N=C/B(O)O", "delta_h_relative_to_the_lowest_isomer_listed_kcal_per_mol": 10.8}
{"isomer": "CS/C=N\\OC(=O)CB(O)O", "delta_h_relative_to_the_lowest_isomer_listed_kcal_per_mol": 7.4}
{"isomer": "C[S@](=O)C[C@](O)(C#N)B(O)O", "delta_h_relative_to_the_lowest_isomer_listed_kcal_per_mol": 0.0}

C10H12O (±0.2 kcal/mol):

{"isomer": "CO/C=C\\Cc1ccccc1", "delta_h_relative_to_the_lowest_isomer_listed_kcal_per_mol": 1.3}
{"isomer": "CO/C=C/Cc1ccccc1", "delta_h_relative_to_the_lowest_isomer_listed_kcal_per_mol": 0.0}

C10H20Si (±0.2 kcal/mol):

{"isomer": "C=C(/C=C\\[Si](C)(C)C)C(C)C", "delta_h_relative_to_the_lowest_isomer_listed_kcal_per_mol": 3.8}
{"isomer": "C=C(/C=C/[Si](C)(C)C)C(C)C", "delta_h_relative_to_the_lowest_isomer_listed_kcal_per_mol": 0.0}

C6H13N (±0.17 kcal/mol):

{"isomer": "CC/C(C)=C\\CN", "delta_h_relative_to_the_lowest_isomer_listed_kcal_per_mol": 0.0}
{"isomer": "CC/C(C)=C/CN", "delta_h_relative_to_the_lowest_isomer_listed_kcal_per_mol": 0.1}

C6H13N3O2 (±0.5 kcal/mol):

{"isomer": "CC(=O)NCNC(=O)[C@H](C)N", "delta_h_relative_to_the_lowest_isomer_listed_kcal_per_mol": 20.3}
{"isomer": "CC(C)(C)NC(=O)NC(N)=O", "delta_h_relative_to_the_lowest_isomer_listed_kcal_per_mol": 0.0}
{"isomer": "CCNC(=O)[C@H](N)NC(C)=O", "delta_h_relative_to_the_lowest_isomer_listed_kcal_per_mol": 18.2}

C12H13F3N4O3S (±0.3 kcal/mol):

{"isomer": "O[C@H](Cc1nnns1)[C@@H]1Cc2ocnc2C[C@@H](OC(F)(F)F)C1", "delta_h_relative_to_the_lowest_isomer_listed_kcal_per_mol": 0.0}
{"isomer": "O[C@H](Cc1nnns1)[C@H]1Cc2ocnc2C[C@@H](OC(F)(F)F)C1", "delta_h_relative_to_the_lowest_isomer_listed_kcal_per_mol": 1.6}
{"isomer": "O[C@H](Cc1nnns1)[C@@H]1Cc2ocnc2C[C@H](OC(F)(F)F)C1", "delta_h_relative_to_the_lowest_isomer_listed_kcal_per_mol": 0.4}
{"isomer": "O[C@H](Cc1nnns1)[C@H]1Cc2ocnc2C[C@H](OC(F)(F)F)C1", "delta_h_relative_to_the_lowest_isomer_listed_kcal_per_mol": 1.4}

C10H9NO3 (±0.6 kcal/mol):

{"isomer": "O=CN1C[C@H]1C(=O)Oc1ccccc1", "delta_h_relative_to_the_lowest_isomer_listed_kcal_per_mol": 20.6}
{"isomer": "COc1ccc(-c2cc(O)on2)cc1", "delta_h_relative_to_the_lowest_isomer_listed_kcal_per_mol": 34.7}
{"isomer": "OCOc1ccc2cc(O)cnc2c1", "delta_h_relative_to_the_lowest_isomer_listed_kcal_per_mol": 0.0}

C11H14N2O2 (±0.7 kcal/mol):

{"isomer": "CCC(=O)Nc1cccc(NC(C)=O)c1", "delta_h_relative_to_the_lowest_isomer_listed_kcal_per_mol": 0.0}
{"isomer": "CC(=O)c1cccc(NC(=O)CCN)c1", "delta_h_relative_to_the_lowest_isomer_listed_kcal_per_mol": 11.1}
{"isomer": "CC(=O)CC(=O)Nc1cccc(CN)c1", "delta_h_relative_to_the_lowest_isomer_listed_kcal_per_mol": 15.3}